Geometry (computed, gas phase, Å, at the energy minimum):

COC(=O)c1cc(C(=O)O)cc(C(=O)c2cccnc2)c1, C15H11NO5

Rotational constants (GHz): 0.387, 0.199, 0.138

32
C15H11NO5
H 2.4263 -3.7236 1.2034
O 1.2443 4.8155 0.2062
O 2.6286 3.6883 1.5599
O 2.7588 -1.2118 1.4447
H -2.6673 1.6409 -4.3537
C 0.7408 -2.4060 1.3012
C 1.0062 0.0368 0.4985
C -0.4814 1.1722 -1.0268
H -3.2197 3.2229 -3.7335
N -1.3963 -3.4087 1.7728
O -2.0297 0.0099 -2.4136
C -0.0133 -0.0067 -0.4466
H -1.1461 -1.3872 1.5287
O -1.9582 2.2517 -2.5009
C 1.5651 1.2651 0.8564
H 1.0080 -5.7616 1.6191
C 0.5765 -4.7723 1.5850
C 1.6329 3.7691 0.6579
C -1.5628 1.0585 -2.0442
C 0.0564 2.3967 -0.6527
C -0.6341 -2.3408 1.5252
H -0.3042 3.3172 -1.0856
C -3.0032 2.1922 -3.4798
H 2.9160 4.5947 1.7249
H -1.4281 -5.4507 1.9753
C 1.3577 -3.6559 1.3489
H -3.8793 1.7035 -3.0629
C -0.7903 -4.5968 1.7877
C 1.5905 -1.1973 1.1060
C 1.0821 2.4387 0.2913
H 2.3719 1.2890 1.5732
H -0.4478 -0.9434 -0.7661

C#CCC(=O)/C=C/[C@H](O)N(C)C, C9H13NO2

Rotational constants (GHz): 1.279, 0.610, 0.469

25
C9H13NO2
C 1.0608 2.0066 1.4000
C 1.8681 -2.5084 0.3231
O -1.5881 1.9557 -1.0679
C -1.4862 -2.2343 -0.7944
C -0.9037 1.5105 0.0734
H -0.9630 -4.0119 0.2266
C -1.4959 -0.7596 -0.8373
H 0.4044 2.4688 2.1358
H -1.1848 -2.6291 1.3010
C -0.9411 0.0103 0.1023
H 1.2936 0.9837 1.7280
H -0.4374 -0.4383 0.9508
N 0.4449 2.0606 0.0863
H -1.3886 2.8929 -1.1427
H 2.9172 -2.3464 0.3009
O -2.0599 -2.8860 -1.6418
H -1.3868 1.8832 0.9849
H -1.9970 -0.3216 -1.6891
C 0.6802 -2.7098 0.3457
H 1.6169 0.4462 -0.6766
C -0.7602 -2.9502 0.3477
H 1.9941 2.5665 1.3747
C 1.3123 1.4704 -0.9263
H 0.7948 1.4545 -1.8822
H 2.2053 2.0855 -1.0230

C=C[C@H](CCl)O/C=C/[Si](C)(C)C, C9H17ClOSi

Rotational constants (GHz): 1.066, 0.313, 0.273

29
C9H17ClOSi
H 3.3337 1.8133 -0.0748
C 2.7822 1.0490 -0.6110
H -3.8394 1.7162 -0.3525
H 4.2296 -1.3346 -0.6836
C 0.3807 -0.9676 -0.3821
C -2.8417 -1.4427 -0.4688
H -3.9308 -1.4190 -0.4036
O 1.7210 -1.1397 -0.5358
C -2.7616 1.6141 -0.4889
H 0.3058 0.8586 0.6305
H 4.6643 -0.2632 0.6665
H -2.5028 -2.3612 0.0120
H -2.2885 2.5079 -0.0785
C 2.5798 -0.2399 0.1368
C -2.6152 0.1139 2.1517
H 2.1799 -0.0344 1.1346
C 3.9136 -0.9462 0.2803
H 1.7913 0.5260 -2.3896
Cl 3.8136 -2.3169 1.4118
H -3.6995 0.1749 2.2582
Si -2.1186 0.0727 0.3506
H -2.1830 0.9781 2.6585
H 2.5430 2.2180 -2.3384
H -0.1332 -1.8018 -0.8419
H -2.5566 1.5920 -1.5599
H -2.5765 -1.4945 -1.5257
H -2.2741 -0.7818 2.6720
C -0.2695 0.0342 0.2206
C 2.3525 1.2748 -1.8490

C=C(CO/C=C\c1ccncc1)OC, C11H13NO2

Rotational constants (GHz): 2.037, 0.262, 0.254

27
C11H13NO2
H -2.4050 2.6411 -2.5498
H 2.5195 1.4361 -0.3140
H -0.7679 -4.6449 3.3449
H -1.4047 -4.4239 1.6968
N -0.6704 3.3192 -3.4149
C -0.2665 -2.3011 0.3329
C 0.6774 2.0000 -1.3054
O -0.3165 0.4270 1.0543
H 2.4465 2.7512 -2.2828
H -1.5846 -0.3191 2.4304
H 0.3527 -4.4357 1.9778
H -0.1576 -1.5359 -0.4179
H -1.3213 1.4704 -0.6760
C -0.5752 -0.5165 2.0752
H 0.1110 -0.3734 2.9143
C 0.6620 3.3319 -3.3145
C 1.4440 1.3413 -0.2537
C -0.6131 -4.1472 2.3941
C -0.7183 1.9850 -1.4057
C 0.9962 0.6250 0.7863
C 1.3662 2.7002 -2.3013
O -0.6464 -2.7578 2.6647
H 1.1912 3.8766 -4.0858
C -0.4782 -1.9377 1.5981
H -0.2036 -3.3326 0.0284
C -1.3258 2.6484 -2.4634
H 1.6886 0.1725 1.4869

FC(F)(F)O[C@H]1CCCCC[C@@H]2CCCCC[C@H]21, C14H23F3O

Rotational constants (GHz): 0.493, 0.349, 0.245

41
C14H23F3O
F 1.5158 0.5752 -3.0355
H 0.3744 -2.2601 2.0992
H 1.4633 -0.6713 -0.8641
F 3.0455 2.0618 -2.7149
H -4.2907 0.5895 0.0861
H 2.1632 -2.5095 -0.3531
O 2.0012 1.3073 -0.9861
C -0.4946 -2.0197 0.1291
C 2.7233 -1.1646 1.2542
H 3.6756 -1.0340 0.7358
H -3.0993 1.1544 1.2310
C 2.4711 0.9929 -2.1889
H -0.9368 -0.4077 1.4677
H -1.3701 -2.6669 0.2101
H -0.4999 0.5592 -1.3646
C 0.5640 -2.6166 1.0819
C 2.0481 -2.4375 0.7315
C -0.5019 1.9067 0.3239
H -0.7806 1.7535 1.3690
C -1.0006 -0.5845 0.3881
H -1.1766 3.1753 -1.2750
C 1.8750 0.0937 1.1026
H 0.3765 -3.6910 1.1080
H -2.9966 -1.2952 0.5993
C 1.2864 0.2376 -0.2954
C -3.2256 0.7970 0.2047
H 2.6008 -3.2880 1.1338
H 2.4633 0.9823 1.3279
H -1.9053 3.5162 0.2768
C -2.4865 -0.5274 0.0124
C -2.8271 1.8881 -0.7892
C -1.5965 2.7036 -0.3843
H 0.4036 2.5142 0.3349
H -2.5866 -0.8285 -1.0367
H 1.0641 0.0673 1.8301
H -0.1602 -2.1217 -0.9086
H -3.6618 2.5762 -0.9309
C -0.2037 0.5392 -0.3104
H 2.9597 -1.2949 2.3121
F 3.3850 0.0091 -2.1503
H -2.6591 1.4189 -1.7620

CC(=O)n1c(Br)nnc1[C@H](c1ccnc(C)c1)N(C)C, C13H16BrN5O

Rotational constants (GHz): 0.602, 0.142, 0.129

36
C13H16BrN5O
H -2.9829 3.6482 -2.9155
H 0.2714 -4.5208 1.7828
N 3.7514 -0.5953 0.4550
C 0.1466 3.5180 -0.5236
C 1.0451 -3.0167 0.5161
C -0.9469 1.3784 -1.7409
H 0.5748 4.3975 -0.0599
C -1.2544 2.6827 -2.1239
H 0.4982 -2.9209 2.5391
C 0.1877 -0.2840 -0.2620
C 1.6145 -0.6142 0.0463
H -2.5466 -1.2900 1.4086
Br 4.3707 -3.2259 1.1766
C 3.3011 -1.7907 0.6897
H -2.4965 0.0889 0.2967
H -0.1138 -0.9339 -1.0868
H -1.4030 0.5465 -2.2631
H -1.6728 3.4547 -4.0669
H -2.1253 -1.5496 -0.2885
C 0.5110 2.2542 -0.0770
H 1.2398 2.1484 0.7106
H 1.8990 -3.9493 2.2403
N 1.9557 -1.8838 0.4539
C -0.0520 1.1441 -0.7007
C 0.9235 -3.6575 1.8582
H -0.8517 1.0970 1.9792
C -0.4338 0.0885 2.0817
H 0.6276 0.1792 2.3130
O 0.4448 -3.3268 -0.4712
H -0.9284 -0.4043 2.9180
N -0.6145 -0.7293 0.8917
C -2.2026 2.9672 -3.2497
H -2.6618 2.0553 -3.6254
N 2.6606 0.1647 0.0608
N -0.7145 3.7457 -1.5168
C -2.0216 -0.8663 0.5539